**Isomers (computed, gas phase, 298.15 K)**

**C3H5ClO2 (±0.16 kcal/mol)**

isomer	relative enthalpy (kcal/mol)
OC(O)/C=C/Cl	0.0
OC(O)/C=C\Cl	1.3

**C9H10F2N2O2 (±0.2 kcal/mol)**

isomer	relative enthalpy (kcal/mol)
O/N=C/[C@H]1C[C@H](C(F)F)Cc2ncoc21	0.0
O/N=C/[C@H]1C[C@@H](C(F)F)Cc2ncoc21	0.0
O/N=C\[C@H]1C[C@@H](C(F)F)Cc2ncoc21	0.2
O/N=C\[C@H]1C[C@H](C(F)F)Cc2ncoc21	0.3

**C8H13N (±0.19 kcal/mol)**

isomer	relative enthalpy (kcal/mol)
CC[C@H]1CCC[C@@H]1C#N	0.0
CC[C@H]1CCC[C@H]1C#N	0.1

**C4H9NO2Si (±0.18 kcal/mol)**

isomer	relative enthalpy (kcal/mol)
N[C@H](O)/C=C/C(=O)[SiH3]	0.0
N[C@H](O)/C=C\C(=O)[SiH3]	0.6

**C19H26N2O (±0.9 kcal/mol)**

isomer	relative enthalpy (kcal/mol)
CC(=O)Nc1cccc(/C=N/[C@H]2CCCC[C@@H]3CCC[C@@H]32)c1	0.0
CC[C@H]1CCC[C@@H]2CCC[C@@]21C(=O)c1cnc2c(c1)CCN2	2.2
O=C(C[C@H]1CCC[C@H]2CC[C@@H]2C1)[C@@H]1CCCc2cncnc21	19.5
C(=N/c1ccccc1)/[C@H]1N[C@H]2CCOC[C@@H]2[C@@H]2CCCC[C@@H]21	21.5
C(=C\[C@]12CCN[C@H]1CCCO2)/c1ccc2c(c1)NCCCC2	25.9

**C9H16Si (±0.2 kcal/mol)**

isomer	relative enthalpy (kcal/mol)
C#CCC/C=C/[Si](C)(C)C	0.0
C#CCC/C=C\[Si](C)(C)C	1.6

**C12H14O4 (±0.7 kcal/mol)**

isomer	relative enthalpy (kcal/mol)
Cc1ccc(CC(=O)OC(=O)CCO)cc1	0.0
COc1ccc(CC(=O)CCC(=O)O)cc1	4.8
CCC(=O)OC(=O)Cc1ccc(OC)cc1	6.9
CCCC(=O)OC(=O)COc1ccccc1	10.5
COCCC(=O)OC(=O)Cc1ccccc1	13.9

**C10H14O4 (±0.2 kcal/mol)**

isomer	relative enthalpy (kcal/mol)
COC(=O)C(=O)/C=C/[C@H](O)C1CCC1	0.0
COC(=O)C(=O)/C=C\[C@H](O)C1CCC1	0.7